## Computed electron affinities of radicals (isolated molecules, 298.15 K, ±1.8 kJ/mol)

radical         anion            electron affinity (kJ/mol)
CC#CCC(=N)[O]   CC#CCC(=N)[O-]   283.0
CC(=N)B([O])O   CC(=N)B([O-])O   311.2
CC(=N)C([O])=O  CC(=N)C(=O)[O-]  377.1